# Conformers, calculated (isolated molecules, atoms numbered as in the SMILES, hydrogens last, from a machine-learned potential, ±0.1 kcal/mol)

## C1CC[C@@H]2C[C@@H]3CCC[C@@H]3C[C@H]2NC1

| conformer | shape | relative energy (kcal/mol) |
| --- | --- | --- |
| 1 | C3 on C4 equatorial; C7 on C6 equatorial; C9 on C10 axial; N13 on C12 equatorial | 0.00 |
| 2 | C3 on C4 equatorial; C7 on C6 equatorial; C9 on C10 axial; N13 on C12 equatorial | 1.07 |
| 3 | differs in other angles | 1.92 |
| 4 | differs in other angles | 2.38 |
| 5 | differs in other angles | 3.30 |

## C1CC[C@@H]2C[C@H]3CCC[C@@H]3C[C@@H]2NC1

| conformer | shape | relative energy (kcal/mol) |
| --- | --- | --- |
| 1 | C3 on C4 axial; C7 on C6 equatorial; C9 on C10 equatorial; N13 on C12 equatorial | 0.00 |
| 2 | differs in other angles | 3.27 |
| 3 | differs in other angles | 3.51 |
| 4 | differs in other angles | 5.25 |

## C1CC[C@@H]2C[C@@H]3CCC[C@@H]3O[C@H]2CC1

| conformer | shape | relative energy (kcal/mol) |
| --- | --- | --- |
| 1 | differs in other angles | 0.00 |
| 2 | differs in other angles | 0.85 |
| 3 | C3 on C4 equatorial; C7 on C6 equatorial; C9 on C10 axial; C13 on C12 equatorial | 0.90 |
| 4 | C3 on C4 equatorial; C7 on C6 equatorial; C9 on C10 axial; C13 on C12 equatorial | 2.67 |
| 5 | differs in other angles | 3.54 |

## C1CC[C@@H]2C[C@@H]3CCC[C@H]3O[C@@H]2CC1

| conformer | shape | relative energy (kcal/mol) |
| --- | --- | --- |
| 1 | C3 on C4 equatorial; C7 on C6 equatorial; C9 on C10 equatorial; C13 on C12 axial | 0.00 |
| 2 | C3 on C4 equatorial; C7 on C6 equatorial; C9 on C10 equatorial; C13 on C12 axial | 3.53 |
| 3 | differs in other angles | 5.70 |
| 4 | differs in other angles | 5.94 |

## C1CC[C@@H]2C[C@H]3CCC[C@@H]3O[C@@H]2CC1

| conformer | shape | relative energy (kcal/mol) |
| --- | --- | --- |
| 1 | C3 on C4 axial; C7 on C6 equatorial; C9 on C10 equatorial; C13 on C12 equatorial | 0.00 |
| 2 | C3 on C4 axial; C7 on C6 equatorial; C9 on C10 equatorial; C13 on C12 equatorial | 1.13 |
| 3 | C3 on C4 axial; C7 on C6 equatorial; C9 on C10 equatorial; C13 on C12 equatorial | 3.30 |
| 4 | C3 on C4 axial; C7 on C6 equatorial; C9 on C10 equatorial; C13 on C12 equatorial | 4.38 |

## C1CC[C@@H]2C[C@@H]3CCCC[C@@H]3[C@@H]2CC1

| conformer | shape | relative energy (kcal/mol) |
| --- | --- | --- |
| 1 | C5 on C6 axial; C12 on C11 equatorial | 0.00 |
| 2 | differs in other angles | 2.72 |
| 3 | differs in other angles | 4.41 |
| 4 | differs in other angles | 4.70 |